Vibrations of CC(=O)C[C@@H]1CC[C@H](CCO)C1, C10H18O2 (calculated, gas phase, harmonic)

Frequencies (harmonic, cm-1): 23, 29, 45, 81, 91, 104, 133, 162, 194, 255, 301, 312, 346, 416, 426, 475, 483, 541, 585, 658, 781, 806, 832, 842, 878, 896, 941, 957, 973, 988, 990, 1022, 1034, 1071, 1102, 1128, 1142, 1159, 1170, 1178, 1205, 1231, 1256, 1263, 1281, 1290, 1297, 1302, 1328, 1336, 1354, 1368, 1384, 1394, 1412, 1418, 1453, 1455, 1474, 1477, 1487, 1492, 1495, 1518, 1530, 1772, 2986, 3006, 3008, 3020, 3028, 3040, 3042, 3044, 3045, 3050, 3057, 3073, 3084, 3103, 3114, 3115, 3163, 3860
Zero-point energy: 168.2 kcal/mol
Entropy at 298.15 K (vibrations below 60 cm^-1 counted as 60): 492.3 J/(mol K)
Rotational constants (GHz): 1.437, 0.458, 0.378